## Tautomers, computed (gas phase, 298.15 K, ±0.4 kcal/mol)

| tautomer A | tautomer B | ΔH (A to B) (kcal/mol) | ΔG (A to B) (kcal/mol) |
| --- | --- | --- | --- |
| C#CC=C(O)OCC=C | C#CCC(=O)OCC=C | -16.7 | -17.4 |